## Conformers, computed (gas phase, atoms numbered as in the SMILES, hydrogens last, ±0.004 eV)

### C/C(=C\c1ccc(C)cc1)S(C)(=O)=O

conformer: shape | relative energy (eV)
1: C2-C3-C4-C5 30°; C1-C2-S11-C12 -71° | 0.000
2: C2-C3-C4-C5 34°; C1-C2-S11-C12 73° | 0.008

### C[C@@]1(S(=O)(=O)c2ccc(F)s2)CS1

1: C1-C2-S3-O4 39°; C2-S3-C6-C7 102° | 0.000
2: C1-C2-S3-O4 171°; C2-S3-C6-C7 -87° | 0.012
3: C1-C2-S3-O4 -55°; C2-S3-C6-C7 -98° | 0.053

### COC(=O)[C@@]12C[C@@H](Cl)CN[C@]1([N+](=O)[O-])C[C@@H](C(F)(F)F)C2

1: C1-O2-C3-O4 0°; O2-C3-C5-C6 40°; N10-C11-N12-O13 -83°; C15-C16-C17-F18 -57°; C3 on C5 equatorial; C21 on C5 axial; Cl8 on C7 equatorial; N12 on C11 axial; C15 on C11 equatorial | 0.000
2: C1-O2-C3-O4 0°; O2-C3-C5-C6 37°; N10-C11-N12-O13 84°; C15-C16-C17-F18 62°; C3 on C5 equatorial; C21 on C5 axial; Cl8 on C7 equatorial; N12 on C11 axial; C15 on C11 equatorial | 0.190

### CP(C)c1nccc(CO)n1

1: C1-P2-C4-N5 38°; C7-C8-C9-O10 -178°; C8-C9-O10-H22 -3°; hydrogen bond O10-H···N11 1.99 Å | 0.000
2: C1-P2-C4-N5 149°; C7-C8-C9-O10 -179°; C8-C9-O10-H22 -1°; hydrogen bond O10-H···N11 1.98 Å | 0.000
3: C1-P2-C4-N5 41°; C7-C8-C9-O10 0°; C8-C9-O10-H22 179° | 0.067
4: C1-P2-C4-N5 50°; C7-C8-C9-O10 173°; C8-C9-O10-H22 8°; hydrogen bond O10-H···N11 2.00 Å | 0.098

### CC(=O)N[C@@H]1CNCC[C@@]1(C)[C@@H](N)NO

1: C1-C2-N4-C5 176°; C2-N4-C5-C6 -131°; C9-C10-C12-N13 -65°; C10-C12-N13-H32 -63°; C10-C12-N14-O15 151°; N4 on C5 equatorial; C11 on C10 axial; C12 on C10 equatorial; hydrogen bond O15-H···O3 2.04 Å | 0.000
2: C1-C2-N4-C5 -169°; C2-N4-C5-C6 -75°; C9-C10-C12-N13 -166°; C10-C12-N13-H32 -171°; C10-C12-N14-O15 171°; N4 on C5 equatorial; C11 on C10 axial; C12 on C10 equatorial; hydrogen bond N4-H···N13 2.06 Å | 0.035
3: C1-C2-N4-C5 174°; C2-N4-C5-C6 -121°; C9-C10-C12-N13 -50°; C10-C12-N13-H32 -172°; C10-C12-N14-O15 -57°; N4 on C5 equatorial; C11 on C10 axial; C12 on C10 equatorial; hydrogen bond N14-H···O3 2.00 Å | 0.048
4: C1-C2-N4-C5 -169°; C2-N4-C5-C6 -71°; C9-C10-C12-N13 -166°; C10-C12-N13-H32 71°; C10-C12-N14-O15 -177°; N4 on C5 equatorial; C11 on C10 axial; C12 on C10 equatorial; hydrogen bond N4-H···N13 2.05 Å | 0.083
5: C1-C2-N4-C5 177°; C2-N4-C5-C6 -124°; C9-C10-C12-N13 -55°; C10-C12-N13-H32 48°; C10-C12-N14-O15 173°; N4 on C5 equatorial; C11 on C10 axial; C12 on C10 equatorial; hydrogen bond N14-H···O3 2.11 Å; hydrogen bond O15-H···N13 2.16 Å | 0.131

### CC(=O)N[C@@H]1CNCC[C@@]1(C)[C@H](N)NO

1: C1-C2-N4-C5 179°; C2-N4-C5-C6 -135°; C9-C10-C12-N13 62°; C10-C12-N13-H32 -26°; C10-C12-N14-O15 89°; N4 on C5 equatorial; C11 on C10 axial; C12 on C10 equatorial; hydrogen bond N13-H···O3 2.16 Å; hydrogen bond O15-H···N13 2.08 Å | 0.000
2: C1-C2-N4-C5 -171°; C2-N4-C5-C6 -71°; C9-C10-C12-N13 -40°; C10-C12-N13-H32 -178°; C10-C12-N14-O15 -176°; N4 on C5 equatorial; C11 on C10 axial; C12 on C10 equatorial | 0.084
3: C1-C2-N4-C5 -6°; C2-N4-C5-C6 -98°; C9-C10-C12-N13 -162°; C10-C12-N13-H32 -69°; C10-C12-N14-O15 -165°; N4 on C5 equatorial; C11 on C10 axial; C12 on C10 equatorial | 0.134
4: C1-C2-N4-C5 -20°; C2-N4-C5-C6 -83°; C9-C10-C12-N13 -165°; C10-C12-N13-H32 -41°; C10-C12-N14-O15 -172°; N4 on C5 equatorial; C11 on C10 axial; C12 on C10 equatorial; hydrogen bond O15-H···N13 2.12 Å | 0.196
5: C1-C2-N4-C5 -7°; C2-N4-C5-C6 -126°; C9-C10-C12-N13 -61°; C10-C12-N13-H32 -63°; C10-C12-N14-O15 -77°; N4 on C5 axial; C11 on C10 equatorial; C12 on C10 axial | 0.216